# Reaction enthalpies from bond strengths (calculated, isolated molecules, 298.15 K, bond dissociation enthalpies in kJ/mol, ±2 kJ/mol)

C#CCC(C)N=[N+]=[N-] + chlorine (ClCl) → hydrogen chloride (Cl) + C#CCC(C)(Cl)N=[N+]=[N-]; broken H-C in C#CCC(C)N=[N+]=[N-] 381.2, Cl-Cl in chlorine (ClCl) 242.0; formed H-Cl in hydrogen chloride (Cl) 431.1, C-Cl in C#CCC(C)(Cl)N=[N+]=[N-] 322.1; ΔH 623.2 - 753.2 = -130.0 kJ/mol